Conformers of N#CCCC(=O)C(=O)CCN, computed (isolated molecules, atoms numbered as in the SMILES, hydrogens last, ±0.1 kcal/mol)

conformer: shape | relative energy (kcal/mol)
1: C2-C3-C4-C5 -178°; C3-C4-C5-O6 -1°; C4-C5-C7-O8 25°; C5-C7-C9-C10 89°; C7-C9-C10-N11 -52° | 0.00
2: C2-C3-C4-C5 178°; C3-C4-C5-O6 1°; C4-C5-C7-O8 -29°; C5-C7-C9-C10 -50°; C7-C9-C10-N11 -41° | 0.17
3: C2-C3-C4-C5 -70°; C3-C4-C5-O6 -8°; C4-C5-C7-O8 -19°; C5-C7-C9-C10 -91°; C7-C9-C10-N11 52° | 0.57
4: C2-C3-C4-C5 -178°; C3-C4-C5-O6 115°; C4-C5-C7-O8 -18°; C5-C7-C9-C10 -92°; C7-C9-C10-N11 52° | 1.09
5: C2-C3-C4-C5 69°; C3-C4-C5-O6 10°; C4-C5-C7-O8 -5°; C5-C7-C9-C10 -177°; C7-C9-C10-N11 66° | 1.79